Enthalpies of homolysis of CP(C)CC(=O)C=CO, computed (isolated molecules, 298.15 K, some bonds left out, machine-learned potential, ±0.5 kcal/mol)

bond  radicals formed                              enthalpy of homolysis (kcal/mol)
C-P   C[P]C + [CH2]C(=O)C=CO                       68.5
C-P   [CH3] (methyl radical) + C[P]CC(=O)C=CO      74.1
C-C   [CH2]P(C)C + O=[C]C=CO                       84.6
O-H   CP(C)CC(=O)C=C[O] + [H] (hydrogen atom)      94.5
C-H   CP(C)[CH]C(=O)C=CO + [H] (hydrogen atom)     97.3
C-H   [CH2]P(C)CC(=O)C=CO + [H] (hydrogen atom)    97.3
C-C   CP(C)C[C]=O + [CH]=CO                        107.5
C-H   CP(C)CC(=O)[C]=CO + [H] (hydrogen atom)      116.0
C-O   [CH]=CC(=O)CP(C)C + [OH] (hydroxyl radical)  120.0